Isomers (computed, gas phase, 298.15 K):

C3H8BNO2S (±0.008 eV)

isomer: ΔH relative to the lowest isomer listed (eV)
C/N=C(/CS)B(O)O: 0.066
C/N=C(\CS)B(O)O: 0.000

C13H17N (±0.03 eV)

CC(C)(C)C=C=CCc1ccncc1: 0.580
CC(C)C=C=CCc1ccc(N)cc1: 0.405
CC(C)(C)C#CCc1ccc(N)cc1: 0.370
N=C(Cc1ccccc1)CC1CCC1: 0.108
C=C(/C=C/c1ccncc1)C(C)(C)C: 0.046
C=C(/C=C/C(C)(C)C)c1ccncc1: 0.000

C5H4F5NO (±0.02 eV)

FC(F)/N=C/C=C/OC(F)(F)F: 0.549
N#C[C@](O)(CC(F)F)C(F)(F)F: 0.094
N#C[C@H](COC(F)(F)F)C(F)F: 0.000

C11H13NO (±0.01 eV)

CC#C[C@@H]1C=C[C@@H](NC(C)=O)C=C1: 0.010
CC#C[C@@H]1C=C[C@H](NC(C)=O)C=C1: 0.000

C6H10N2O2 (±0.02 eV)

COC[C@H](C)c1conn1: 2.012
C#C[C@H](N)C(=O)NCOC: 1.700
CC(=O)NCC(=N)[C@H]1CO1: 0.830
CN(C)C[C@H](C#N)C(=O)O: 0.000

C13H19F3N2O2S2 (±0.014 eV)

O/N=C/[C@H]1OC[C@@H](CN2CC[C@@H]3CS[C@H]3C2)[C@@H](C(F)(F)F)S1: 0.449
O/N=C\[C@H]1OC[C@H](CN2CC[C@H]3CS[C@@H]3C2)[C@H](C(F)(F)F)S1: 0.282
O/N=C/[C@H]1OC[C@H](CN2CC[C@@H]3CS[C@@H]3C2)[C@@H](C(F)(F)F)S1: 0.012
O/N=C/[C@H]1OC[C@@H](CN2CC[C@H]3CS[C@H]3C2)[C@@H](C(F)(F)F)S1: 0.000